**Conformers, calculated (isolated molecules, atoms numbered as in the SMILES, hydrogens last, ±0.1 kcal/mol)**

CC[C@H]1NC(=O)[C@@H]1[S@](C)=O

| conformer | shape | relative energy (kcal/mol) |
| --- | --- | --- |
| 1 | C1-C2-C3-N4 67°; C5-C7-S8-C9 65° | 0.00 |
| 2 | C1-C2-C3-N4 -174°; C5-C7-S8-C9 65° | 0.00 |
| 3 | C1-C2-C3-N4 -52°; C5-C7-S8-C9 66° | 0.82 |
| 4 | C1-C2-C3-N4 -175°; C5-C7-S8-C9 -36° | 1.04 |
| 5 | C1-C2-C3-N4 68°; C5-C7-S8-C9 -34° | 1.26 |

CC[C@H]1NC(=O)[C@@H]1[S@@](C)=O

| conformer | shape | relative energy (kcal/mol) |
| --- | --- | --- |
| 1 | C1-C2-C3-N4 -175°; C5-C7-S8-C9 74° | 0.00 |
| 2 | C1-C2-C3-N4 68°; C5-C7-S8-C9 74° | 0.36 |
| 3 | C1-C2-C3-N4 -49°; C5-C7-S8-C9 75° | 1.19 |

C[C@H](O)n1nnc(C(=O)[N+](=O)[O-])c1C(O)(F)F

| conformer | shape | relative energy (kcal/mol) |
| --- | --- | --- |
| 1 | C1-C2-O3-H22 162°; C1-C2-N4-N5 6°; N6-C7-C8-O9 -180°; C7-C8-N10-O11 -92°; C7-C13-C14-O15 -30°; hydrogen bond O15-H···O9 1.76 Å | 0.00 |
| 2 | C1-C2-O3-H22 -47°; C1-C2-N4-N5 -120°; N6-C7-C8-O9 -179°; C7-C8-N10-O11 88°; C7-C13-C14-O15 -32°; hydrogen bond O15-H···O9 1.75 Å | 0.45 |
| 3 | C1-C2-O3-H22 -57°; C1-C2-N4-N5 72°; N6-C7-C8-O9 160°; C7-C8-N10-O11 -69°; C7-C13-C14-O15 108° | 3.43 |
| 4 | C1-C2-O3-H22 167°; C1-C2-N4-N5 31°; N6-C7-C8-O9 -153°; C7-C8-N10-O11 66°; C7-C13-C14-O15 17° | 3.77 |
| 5 | C1-C2-O3-H22 -55°; C1-C2-N4-N5 -118°; N6-C7-C8-O9 158°; C7-C8-N10-O11 -68°; C7-C13-C14-O15 -152°; hydrogen bond O3-H···O15 2.00 Å | 4.48 |

COC(=O)CO[P@](=O)(O)OC

| conformer | shape | relative energy (kcal/mol) |
| --- | --- | --- |
| 1 | C1-O2-C3-O4 -2°; O2-C3-C5-O6 171°; C3-C5-O6-P7 73°; C5-O6-P7-O8 27°; O6-P7-O9-H17 49°; hydrogen bond O9-H···O4 1.92 Å | 0.00 |
| 2 | C1-O2-C3-O4 -2°; O2-C3-C5-O6 172°; C3-C5-O6-P7 71°; C5-O6-P7-O8 21°; O6-P7-O9-H17 61°; hydrogen bond O9-H···O4 2.02 Å | 0.94 |
| 3 | C1-O2-C3-O4 1°; O2-C3-C5-O6 -172°; C3-C5-O6-P7 -71°; C5-O6-P7-O8 -143°; O6-P7-O9-H17 -39°; hydrogen bond O9-H···O4 1.85 Å | 2.46 |
| 4 | C1-O2-C3-O4 -2°; O2-C3-C5-O6 163°; C3-C5-O6-P7 93°; C5-O6-P7-O8 57°; O6-P7-O9-H17 -14°; hydrogen bond O9-H···O4 1.89 Å | 2.74 |

C1C[C@H]2CNCS[C@H]2CCO1

| conformer | shape | relative energy (kcal/mol) |
| --- | --- | --- |
| 1 | C2 on C3 equatorial; C9 on C8 axial | 0.00 |
| 2 | C2 on C3 equatorial; C9 on C8 axial | 1.93 |
| 3 | differs in other angles | 4.80 |
| 4 | differs in other angles | 4.93 |
| 5 | differs in other angles | 6.49 |

C1C[C@H]2CNCS[C@@H]2CCO1

| conformer | shape | relative energy (kcal/mol) |
| --- | --- | --- |
| 1 | C2 on C3 equatorial; C9 on C8 equatorial | 0.00 |
| 2 | C2 on C3 equatorial; C9 on C8 equatorial | 3.63 |
| 3 | C2 on C3 equatorial; C9 on C8 equatorial | 4.06 |
| 4 | differs in other angles | 7.44 |
| 5 | differs in other angles | 7.47 |